## Computed bond dissociation enthalpy by substituent (gas phase, 298.15 K, ±0.02 eV)

substituent	molecule	product	bond dissociation enthalpy (eV)
aminomethyl	NCCc1cccc(CN)c1	NCCc1[c]ccc(CN)c1 + [H]	4.887
fluoro	NCCc1cccc(F)c1	NCCc1[c]ccc(F)c1 + [H]	4.923
H	NCCc1ccccc1	NCCc1[c]cccc1 + [H]	4.874
methoxycarbonyl	COC(=O)c1cccc(CCN)c1	COC(=O)c1cc[c]c(CCN)c1 + [H]	4.889
carboxy	NCCc1cccc(C(=O)O)c1	NCCc1[c]ccc(C(=O)O)c1 + [H]	4.890
amino	NCCc1cccc(N)c1	NCCc1[c]ccc(N)c1 + [H]	4.921
cyano	N#Cc1cccc(CCN)c1	N#Cc1cc[c]c(CCN)c1 + [H]	4.900
trifluoromethyl	NCCc1cccc(C(F)(F)F)c1	NCCc1[c]ccc(C(F)(F)F)c1 + [H]	4.898